Isomers, calculated (gas phase, 298.15 K, machine-learned potential, ±0.2 kcal/mol)

C12H17F3O:

isomer: ΔH relative to the lowest isomer listed (kcal/mol)
C[C@@H]1C[C@@H]2C[C@@H](C(F)(F)F)[C@@H]2[C@H]2OCC[C@H]21: 0.0
C[C@@H]1C[C@@H]2C[C@H](C(F)(F)F)[C@@H]2[C@H]2OCC[C@H]21: 4.1
C[C@@H]1C[C@@H]2C[C@H](C(F)(F)F)[C@@H]2[C@@H]2OCC[C@@H]21: 6.4
C[C@@H]1C[C@@H]2C[C@@H](C(F)(F)F)[C@H]2[C@@H]2OCC[C@H]21: 10.3

C8H17N2O2P:

CP(C)[C@@H]1CCC[C@H]1/C(=N/O)NO: 0.0
CP(C)[C@@H]1CCC[C@@H]1/C(=N/O)NO: 1.7
CP(C)[C@@H]1CCC[C@H]1/C(=N\O)NO: 4.1
CP(C)[C@@H]1CCC[C@@H]1/C(=N\O)NO: 4.7